Computed enthalpies of homolysis (gas phase, 298.15 K, machine-learned potential, ±2 kJ/mol)

C#CCNC(=O)C(N)NC(C)=O:

bond	radicals formed	enthalpy of homolysis (kJ/mol)
C-H	[C]#CCNC(=O)C(N)NC(C)=O + hydrogen atom, [H]	558.5
C-C	[C]#C + [CH2]NC(=O)C(N)NC(C)=O	483.4
N-H	C#CC[N]C(=O)C(N)NC(C)=O + hydrogen atom, [H]	471.4
N-H	C#CCNC(=O)C(N)[N]C(C)=O + hydrogen atom, [H]	458.8
C-N	C#CC[NH] + CC(=O)NC(N)[C]=O	434.1
N-H	C#CCNC(=O)C([NH])NC(C)=O + hydrogen atom, [H]	432.9
C-N	C#CCNC(=O)C([NH])N + acetyl radical, C[C]=O	411.9
C-H	C#CCNC(=O)C(N)NC([CH2])=O + hydrogen atom, [H]	411.2
C-C	C#CCNC(=O)C(N)N[C]=O + methyl radical, [CH3]	374.0
C-N	C#CCNC(=O)[CH]N + CC([NH])=O	365.1
C-N	C#C[CH2] + CC(=O)NC(N)C([NH])=O	363.2
C-C	C#CCN[C]=O + CC(=O)N[CH]N	362.5
C-H	C#CCNC(=O)[C](N)NC(C)=O + hydrogen atom, [H]	344.3
C-H	C#C[CH]NC(=O)C(N)NC(C)=O + hydrogen atom, [H]	343.4
C-N	C#CCNC(=O)[CH]NC(C)=O + amino radical, [NH2]	324.7

C=Cc1cc(OC(C)=O)ccc1C(C)C:

bond	radicals formed	enthalpy of homolysis (kJ/mol)
C-H	C=Cc1cc(OC(C)=O)[c]cc1C(C)C + hydrogen atom, [H]	475.2
C-C	vinyl radical, [CH]=C + CC(=O)Oc1c[c]c(C(C)C)cc1	474.5
C-H	C=Cc1[c]c(OC(C)=O)ccc1C(C)C + hydrogen atom, [H]	472.2
C-H	[CH]=Cc1cc(OC(C)=O)ccc1C(C)C + hydrogen atom, [H]	466.8
C-H	C=Cc1cc(OC(C)=O)c[c]c1C(C)C + hydrogen atom, [H]	466.0
C-H	[CH2]C(C)c1ccc(OC(C)=O)cc1C=C + hydrogen atom, [H]	422.4
C-H	C=[C]c1cc(OC(C)=O)ccc1C(C)C + hydrogen atom, [H]	422.2
C-O	C=Cc1c[c]ccc1C(C)C + CC([O])=O	418.0
C-C	C=Cc1[c]ccc(OC(C)=O)c1 + isopropyl radical, C[CH]C	416.2
C-H	[CH2]C(=O)Oc1ccc(C(C)C)c(C=C)c1 + hydrogen atom, [H]	412.8
C-C	C=Cc1cc(O[C]=O)ccc1C(C)C + methyl radical, [CH3]	388.5
C-H	C=Cc1cc(OC(C)=O)ccc1[C](C)C + hydrogen atom, [H]	371.5
C-C	C=Cc1cc(OC(C)=O)ccc1[CH]C + methyl radical, [CH3]	315.7
C-O	C=Cc1cc([O])ccc1C(C)C + acetyl radical, C[C]=O	314.9

C=Cc1oc(CN)cc1NC(C)=O:

bond	radicals formed	enthalpy of homolysis (kJ/mol)
C-C	vinyl radical, [CH]=C + CC(=O)Nc1[c]oc(CN)c1	533.2
C-H	C=Cc1oc(CN)[c]c1NC(C)=O + hydrogen atom, [H]	504.5
C-N	C=Cc1[c]cc(CN)o1 + CC([NH])=O	479.3
C-H	[CH]=Cc1oc(CN)cc1NC(C)=O + hydrogen atom, [H]	472.8
C-C	C=Cc1o[c]cc1NC(C)=O + [CH2]N	440.2
N-H	C=Cc1oc(C[NH])cc1NC(C)=O + hydrogen atom, [H]	423.8
C-H	C=[C]c1oc(CN)cc1NC(C)=O + hydrogen atom, [H]	422.7
C-H	[CH2]C(=O)Nc1cc(CN)oc1C=C + hydrogen atom, [H]	410.8
C-C	C=Cc1oc(CN)cc1N[C]=O + methyl radical, [CH3]	371.4
N-H	C=Cc1oc(CN)cc1[N]C(C)=O + hydrogen atom, [H]	365.3
C-N	C=Cc1oc(CN)cc1[NH] + acetyl radical, C[C]=O	318.7
C-H	C=Cc1oc([CH]N)cc1NC(C)=O + hydrogen atom, [H]	317.7
C-N	[CH2]c1cc(NC(C)=O)c(C=C)o1 + amino radical, [NH2]	279.8